Electron affinities of radicals (calculated, gas phase, 298.15 K, machine-learned potential, ±0.4 kcal/mol)

radical: anion; electron affinity (kcal/mol)
CCCC([NH])CO: CCCC([NH-])CO; 35.4
COC(CO)C[CH]C#N: COC(CO)C[CH-]C#N; 38.7
CN(C)CC(CN)C[O]: CN(C)CC(CN)C[O-]; 47.4
CCCC(N)C[O]: CCCC(N)C[O-]; 47.8
CC(C[O])c1ccco1: CC(C[O-])c1ccco1; 48.2
CC(F)C[O]: CC(F)C[O-]; 49.2
COC(C[O])CSC: COC(C[O-])CSC; 50.7
CCCC(C[O])SC: CCCC(C[O-])SC; 50.9
CC(S)C[O]: CC(S)C[O-]; 51.1
CCC(Br)C[O]: CCC(Br)C[O-]; 55.2
CCCC(Br)C[O]: CCCC(Br)C[O-]; 55.4
COC(C[O])CCC#N: COC(C[O-])CCC#N; 55.9
COCC(Br)C[O]: COCC(Br)C[O-]; 56.6
CC([S])CO: CC([S-])CO; 57.7
COC(C[O])CO: COC(C[O-])CO; 60.2